Calculated enthalpies of isomers (isolated molecules, 298.15 K, ±0.011 eV)

**C11H15N3S**

isomer	relative enthalpy (eV)
c1cnnc(C[C@]23CCN[C@H]2CCS3)c1	0.000
c1cnnc(C[C@]23CCN[C@@H]2CCS3)c1	0.521

**C5H6ClNO4**

isomer	relative enthalpy (eV)
O=C(O)/C=N/OC(=O)CCCl	0.000
O=C(O)/C=N\OC(=O)CCCl	0.179

**C6H15N2P**

isomer	relative enthalpy (eV)
CP(C)[C@H]1CCN[C@@H]1N	0.000
C[C@H]1CNCN1P(C)C	0.054
C[C@H]1CN(P(C)C)CN1	0.072